**Tautomeric equilibria (computed, isolated molecules, 298.15 K, ±1.7 kJ/mol)**

| tautomer A | tautomer B | ΔH (A to B) (kJ/mol) | ΔG (A to B) (kJ/mol) |
| --- | --- | --- | --- |
| COCOCC=C(C)O | COCOCCC(C)=O | -30 | -34 |
| C=C(O)CCOCOC | COCOCCC(C)=O | -52 | -51 |
| C=C(O)NCOCOC | COCOCNC(C)=O | -97 | -105 |
| COCOCN=C(C)O | COCOCNC(C)=O | -51 | -53 |
| C=C(O)OCOCOC | COCOCOC(C)=O | -107 | -109 |
| COC=[N+]([O-])O | COC[N+](=O)[O-] | -52 | -51 |